Geometry and vibrations of O=C1C[C@H](S)CN1CO, C5H9NO2S, computed (gas phase, Å, at the energy minimum)

Harmonic vibrations (cm^-1): 56, 78, 127, 182, 206, 247, 304, 351, 414, 471, 480, 547, 602, 708, 766, 815, 899, 936, 964, 981, 1055, 1077, 1086, 1133, 1179, 1216, 1237, 1262, 1273, 1331, 1336, 1349, 1413, 1427, 1455, 1469, 1504, 1532, 1768, 2695, 3022, 3057, 3076, 3077, 3111, 3143, 3144, 3805
Zero-point energy: 90.6 kcal/mol
Entropy at 298.15 K (vibrations below 60 cm^-1 counted as 60): 401.0 J/(mol K)
Rotational constants (GHz): 2.829, 0.805, 0.685

18
O=C1C[C@H](S)CN1CO C5H9NO2S
H -1.276 -0.146 2.314
C -0.634 -0.984 0.419
H -1.108 3.002 0.543
C -1.036 0.179 1.307
C 0.158 1.128 1.216
S -0.178 2.877 1.498
C 0.765 0.804 -0.151
H 1.863 -1.058 -1.746
H 0.993 -2.449 -1.049
N 0.494 -0.621 -0.266
O 0.007 -1.330 -2.476
H 0.884 0.865 1.986
H 0.267 1.369 -0.945
C 0.901 -1.420 -1.394
H 1.832 1.010 -0.192
H -1.932 0.627 0.873
O -1.215 -2.042 0.277
H -0.785 -1.811 -2.216